Computed electron affinities of radicals (gas phase, 298.15 K, ±2 kJ/mol):

radical: anion, electron affinity (kJ/mol)
- [C]#Cc1ccc(C)cc1N(C)C: [C-]#Cc1ccc(C)cc1N(C)C, 275.0
- [C]#Cc1ccc(CN)cc1N(C)C: [C-]#Cc1ccc(CN)cc1N(C)C, 283.0
- C#Cc1ccc(C[NH])cc1N(C)C: C#Cc1ccc(C[NH-])cc1N(C)C, 116.5
- [C]#Cc1ccc(F)cc1O: [C-]#Cc1ccc(F)cc1O, 339.6
- C#Cc1ccc(F)cc1[O]: C#Cc1ccc(F)cc1[O-], 269.6
- [C]#Cc1ccc(NC(C)=O)cc1NC(C)=O: [C-]#Cc1ccc(NC(C)=O)cc1NC(C)=O, 338.5
- C#Cc1ccc([N]C(C)=O)cc1NC(C)=O: C#Cc1ccc([N-]C(C)=O)cc1NC(C)=O, 292.6
- C#Cc1ccc(NC([CH2])=O)cc1NC(C)=O: C#Cc1ccc(NC([CH2-])=O)cc1NC(C)=O, 213.0
- C#Cc1ccc(NC(C)=O)cc1[N]C(C)=O: C#Cc1ccc(NC(C)=O)cc1[N-]C(C)=O, 292.5
- C#Cc1ccc(NC(C)=O)cc1NC([CH2])=O: C#Cc1ccc(NC(C)=O)cc1NC([CH2-])=O, 209.0
- [C]#Cc1ccc(OC(C)=O)cc1CO: [C-]#Cc1ccc(OC(C)=O)cc1CO, 350.2
- C#Cc1ccc(OC([CH2])=O)cc1CO: C#Cc1ccc(OC([CH2-])=O)cc1CO, 234.7
- C#Cc1ccc(OC(C)=O)cc1C[O]: C#Cc1ccc(OC(C)=O)cc1C[O-], 232.4
- [C]#Cc1ccc(OC)c(C=O)c1: [C-]#Cc1ccc(OC)c(C=O)c1, 313.7
- [C]#Cc1ccc(SC)cc1C(C)=O: [C-]#Cc1ccc(SC)cc1C(C)=O, 341.1
- C#Cc1ccc(SC)cc1C([CH2])=O: C#Cc1ccc(SC)cc1C([CH2-])=O, 209.6
- [C]#Cc1ccc([N+](=O)[O-])cc1NC(C)=O: [C-]#Cc1ccc([N+](=O)[O-])cc1NC(C)=O, 399.2
- C#Cc1ccc([N+](=O)[O-])cc1[N]C(C)=O: C#Cc1ccc([N+](=O)[O-])cc1[N-]C(C)=O, 320.2
- C#Cc1ccc([N+](=O)[O-])cc1NC([CH2])=O: C#Cc1ccc([N+](=O)[O-])cc1NC([CH2-])=O, 219.6